Electron affinities of radicals, calculated (isolated molecules, 298.15 K, ±2 kJ/mol)

{"radical": "CC(C)C1C[C](F)C(=O)O1", "anion": "CC(C)C1C[C-](F)C(=O)O1", "electron_affinity_kj_per_mol": 166.8}